Deprotonation enthalpies (calculated, gas phase, 298.15 K, ±2 kJ/mol)

N#CCC1C=CCCC1:

ion formed: atom | deprotonation enthalpy (kJ/mol)
N#C[CH-]C1C=CCCC1: C | 1557

N#CCC1CCC=CC1CO:

N#CCC1CCC=CC1C[O-]: O | 1506
N#C[CH-]C1CCC=CC1CO: C | 1533

N#CCC1CCC=CC1S:

N#CCC1CCC=CC1[S-]: S | 1424
N#C[CH-]C1CCC=CC1S: C | 1543

N#Cc1ccc(C2CCC=CC2CO)cc1:

N#Cc1ccc(C2CCC=CC2C[O-])cc1: O | 1512

NC(=O)C1C=CCCC1:

[NH-]C(=O)C1C=CCCC1: N | 1503
NC(=O)[C-]1C=CCCC1: C | 1511